**Enthalpies of isomers of C5H9N3O2, calculated (isolated molecules, 298.15 K, ±0.009 eV)**

| isomer | relative enthalpy (eV) |
| --- | --- |
| CN(C)/C=C/C=N/[N+](=O)[O-] | 0.000 |
| CN(C)/C=C/C=N\[N+](=O)[O-] | 0.065 |
| CN(C)/C=C\C=N\[N+](=O)[O-] | 0.215 |
| CN(C)/C=C\C=N/[N+](=O)[O-] | 0.320 |